# Calculated effects of one substituent (isolated molecules, 298.15 K, ±0.5 kcal/mol)

## Bond dissociation enthalpy

| substituent | molecule | product | bond dissociation enthalpy (kcal/mol) |
| --- | --- | --- | --- |
| dimethylamino | CN(C)c1cccc(S(C)(=O)=O)c1 | CN(C)c1c[c]cc(S(C)(=O)=O)c1 + [H] | 112.6 |
| acetamido | CC(=O)Nc1cccc(S(C)(=O)=O)c1 | CC(=O)Nc1c[c]cc(S(C)(=O)=O)c1 + [H] | 113.1 |
| hydroxymethyl | CS(=O)(=O)c1cccc(CO)c1 | CS(=O)(=O)c1c[c]cc(CO)c1 + [H] | 113.1 |
| methylthio | CSc1cccc(S(C)(=O)=O)c1 | CSc1c[c]cc(S(C)(=O)=O)c1 + [H] | 113.1 |
| vinyl | C=Cc1cccc(S(C)(=O)=O)c1 | C=Cc1c[c]cc(S(C)(=O)=O)c1 + [H] | 113.2 |
| propynyl | CC#Cc1cccc(S(C)(=O)=O)c1 | CC#Cc1c[c]cc(S(C)(=O)=O)c1 + [H] | 113.2 |
| H | CS(=O)(=O)c1ccccc1 | CS(=O)(=O)c1c[c]ccc1 + [H] | 113.2 |
| chloro | CS(=O)(=O)c1cccc(Cl)c1 | CS(=O)(=O)c1c[c]cc(Cl)c1 + [H] | 113.4 |
| chloromethyl | CS(=O)(=O)c1cccc(CCl)c1 | CS(=O)(=O)c1c[c]cc(CCl)c1 + [H] | 113.4 |
| acetoxy | CC(=O)Oc1cccc(S(C)(=O)=O)c1 | CC(=O)Oc1c[c]cc(S(C)(=O)=O)c1 + [H] | 113.4 |
| carboxy | CS(=O)(=O)c1cccc(C(=O)O)c1 | CS(=O)(=O)c1c[c]cc(C(=O)O)c1 + [H] | 113.6 |

| substituent | molecule | product | bond dissociation enthalpy (kcal/mol) |
| --- | --- | --- | --- |
| bromo | CSCC#CCBr | CS[CH]C#CCBr + [H] | 81.4 |
| acetoxy | CSCC#CCOC(C)=O | CS[CH]C#CCOC(C)=O + [H] | 81.7 |
| chloro | CSCC#CCCl | CS[CH]C#CCCl + [H] | 81.7 |
| fluoro | CSCC#CCF | CS[CH]C#CCF + [H] | 81.8 |
| hydroxy | CSCC#CCO | CS[CH]C#CCO + [H] | 81.9 |
| acetamido | CSCC#CCNC(C)=O | CS[CH]C#CCNC(C)=O + [H] | 82.1 |
| mercapto | CSCC#CCS | CS[CH]C#CCS + [H] | 82.1 |
| nitro | CSCC#CC[N+](=O)[O-] | CS[CH]C#CC[N+](=O)[O-] + [H] | 82.1 |
| amino | CSCC#CCN | CS[CH]C#CCN + [H] | 82.1 |
| cyano | CSCC#CCC#N | CS[CH]C#CCC#N + [H] | 82.3 |
| methoxycarbonyl | COC(=O)CC#CCSC | COC(=O)CC#C[CH]SC + [H] | 82.3 |
| carboxy | CSCC#CCC(=O)O | CS[CH]C#CCC(=O)O + [H] | 82.3 |
| methylthio | CSCC#CCSC | CS[CH]C#CCSC + [H] | 82.3 |
| trifluoromethyl | CSCC#CCC(F)(F)F | CS[CH]C#CCC(F)(F)F + [H] | 82.3 |
| methyl | CCC#CCSC | CCC#C[CH]SC + [H] | 82.4 |
| tert-butyl | CSCC#CCC(C)(C)C | CS[CH]C#CCC(C)(C)C + [H] | 82.4 |
| H | CC#CCSC | CC#C[CH]SC + [H] | 82.4 |
| benzyl | CSCC#CCCc1ccccc1 | CS[CH]C#CCCc1ccccc1 + [H] | 82.5 |
| cyclopropyl | CSCC#CCC1CC1 | CS[CH]C#CCC1CC1 + [H] | 82.5 |
| aminomethyl | CSCC#CCCN | CS[CH]C#CCCN + [H] | 82.7 |
| hydroxymethyl | CSCC#CCCO | CS[CH]C#CCCO + [H] | 82.9 |
| methoxy | COCC#CCSC | COCC#C[CH]SC + [H] | 83.6 |
| dimethylamino | CSCC#CCN(C)C | CS[CH]C#CCN(C)C + [H] | 83.7 |
| formyl | CSCC#CCC=O | CS[CH]C#CCC=O + [H] | 83.8 |
| acetyl | CSCC#CCC(C)=O | CS[CH]C#CCC(C)=O + [H] | 83.8 |
| phenyl | CSCC#CCc1ccccc1 | CS[CH]C#CCc1ccccc1 + [H] | 83.8 |
| isopropyl | CSCC#CCC(C)C | CS[CH]C#CCC(C)C + [H] | 84.0 |
| ethyl | CCCC#CCSC | CCCC#C[CH]SC + [H] | 84.0 |
| ethynyl | C#CCC#CCSC | C#CCC#C[CH]SC + [H] | 84.0 |
| vinyl | C=CCC#CCSC | C=CCC#C[CH]SC + [H] | 84.2 |
| carbamoyl | CSCC#CCC(N)=O | CS[CH]C#CCC(N)=O + [H] | 84.2 |
| methylsulfonyl | CSCC#CCS(C)(=O)=O | CS[CH]C#CCS(C)(=O)=O + [H] | 84.9 |

## Proton affinity

| substituent | molecule | product | proton affinity (kcal/mol) |
| --- | --- | --- | --- |
| nitro | O=C(C1CC1)[N+](=O)[O-] | O=[N+]([O-])C(=[OH+])C1CC1 | 180.8 |
| fluoro | O=C(F)C1CC1 | [OH+]=C(F)C1CC1 | 183.0 |
| chloro | O=C(Cl)C1CC1 | [OH+]=C(Cl)C1CC1 | 187.3 |
| methylsulfonyl | CS(=O)(=O)C(=O)C1CC1 | CS(=O)(=O)C(=[OH+])C1CC1 | 189.1 |
| difluoromethyl | O=C(C(F)F)C1CC1 | [OH+]=C(C(F)F)C1CC1 | 191.4 |
| formyl | O=CC(=O)C1CC1 | O=CC(=[OH+])C1CC1 | 194.6 |
| hydroxy | O=C(O)C1CC1 | OC(=[OH+])C1CC1 | 195.6 |
| mercapto | O=C(S)C1CC1 | [OH+]=C(S)C1CC1 | 196.9 |
| acetyl | CC(=O)C(=O)C1CC1 | CC(=O)C(=[OH+])C1CC1 | 199.5 |
| ethynyl | C#CC(=O)C1CC1 | C#CC(=[OH+])C1CC1 | 200.8 |
| methoxy | COC(=O)C1CC1 | COC(=[OH+])C1CC1 | 201.3 |
| chloromethyl | O=C(CCl)C1CC1 | [OH+]=C(CCl)C1CC1 | 201.8 |
| 4-pyridyl | O=C(c1ccncc1)C1CC1 | [OH+]=C(c1ccncc1)C1CC1 | 202.1 |
| methoxycarbonyl | COC(=O)C(=O)C1CC1 | COC(=O)C(=[OH+])C1CC1 | 202.4 |
| methyl | CC(=O)C1CC1 | CC(=[OH+])C1CC1 | 203.2 |
| silyl | O=C([SiH3])C1CC1 | [OH+]=C([SiH3])C1CC1 | 203.2 |
| 4-(trifluoromethyl)phenyl | O=C(c1ccc(C(F)(F)F)cc1)C1CC1 | [OH+]=C(c1ccc(C(F)(F)F)cc1)C1CC1 | 203.8 |
| oxiranyl | O=C(C1CC1)C1CO1 | [OH+]=C(C1CC1)C1CO1 | 205.3 |
| vinyl | C=CC(=O)C1CC1 | C=CC(=[OH+])C1CC1 | 205.3 |
| acetoxy | CC(=O)OC(=O)C1CC1 | CC(=O)OC(=[OH+])C1CC1 | 205.7 |
| propargyl | C#CCC(=O)C1CC1 | C#CCC(=[OH+])C1CC1 | 206.3 |
| dihydroxyboryl | O=C(B(O)O)C1CC1 | OB(O)C(=[OH+])C1CC1 | 206.5 |
| dimethylphosphino | CP(C)C(=O)C1CC1 | CP(C)C(=[OH+])C1CC1 | 207.1 |
| 4-chlorophenyl | O=C(c1ccc(Cl)cc1)C1CC1 | [OH+]=C(c1ccc(Cl)cc1)C1CC1 | 207.3 |
| isopropyl | CC(C)C(=O)C1CC1 | CC(C)C(=[OH+])C1CC1 | 207.3 |
| tert-butyl | CC(C)(C)C(=O)C1CC1 | CC(C)(C)C(=[OH+])C1CC1 | 208.5 |
| allyl | C=CCC(=O)C1CC1 | C=CCC(=[OH+])C1CC1 | 208.7 |
| cyclobutyl | O=C(C1CCC1)C1CC1 | [OH+]=C(C1CCC1)C1CC1 | 208.7 |
| phenyl | O=C(c1ccccc1)C1CC1 | [OH+]=C(c1ccccc1)C1CC1 | 210.3 |
| carboxymethyl | O=C(O)CC(=O)C1CC1 | O=C(O)CC(=[OH+])C1CC1 | 210.4 |
| amino | NC(=O)C1CC1 | NC(=[OH+])C1CC1 | 210.4 |
| 2-thienyl | O=C(c1cccs1)C1CC1 | [OH+]=C(c1cccs1)C1CC1 | 210.8 |
| methoxymethyl | COCC(=O)C1CC1 | COCC(=[OH+])C1CC1 | 211.1 |
| 2-hydroxyethyl | O=C(CCO)C1CC1 | OCCC(=[OH+])C1CC1 | 212.5 |
| trimethylsilyl | C[Si](C)(C)C(=O)C1CC1 | C[Si](C)(C)C(=[OH+])C1CC1 | 212.6 |
| 4-methylphenyl | Cc1ccc(C(=O)C2CC2)cc1 | Cc1ccc(C(=[OH+])C2CC2)cc1 | 213.2 |
| 2-oxopropyl | CC(=O)CC(=O)C1CC1 | CC(=O)CC(=[OH+])C1CC1 | 214.0 |
| aminomethyl | NCC(=O)C1CC1 | NCC(=[OH+])C1CC1 | 215.8 |
| dimethylamino | CN(C)C(=O)C1CC1 | CN(C)C(=[OH+])C1CC1 | 220.3 |
| 4-aminophenyl | Nc1ccc(C(=O)C2CC2)cc1 | Nc1ccc(C(=[OH+])C2CC2)cc1 | 221.6 |